# Conformers (computed, gas phase, atoms numbered as in the SMILES, hydrogens last, from a machine-learned potential, ±0.4 kJ/mol)

## C1CC[C@@H]2CCNC[C@@]23CCCC[C@@H]3C1

{"conformer": "1", "shape": "C3 on C4 axial; C10 on C9 axial; C14 on C9 equatorial; C8 on C9 axial; C4 on C9 equatorial; C15 on C14 equatorial", "relative_energy_kj_per_mol": 0.0}
{"conformer": "2", "shape": "differs in other angles", "relative_energy_kj_per_mol": 9.6}
{"conformer": "3", "shape": "differs in other angles", "relative_energy_kj_per_mol": 12.4}
{"conformer": "4", "shape": "C3 on C4 axial; C10 on C9 axial; C14 on C9 equatorial; C8 on C9 axial; C4 on C9 equatorial; C15 on C14 equatorial", "relative_energy_kj_per_mol": 13.8}
{"conformer": "5", "shape": "differs in other angles", "relative_energy_kj_per_mol": 28.1}

## C1CC[C@@H]2CCNC[C@]23CCCC[C@@H]3C1

{"conformer": "1", "shape": "C3 on C4 equatorial; C10 on C9 axial; C14 on C9 equatorial; C8 on C9 axial; C4 on C9 equatorial; C15 on C14 axial", "relative_energy_kj_per_mol": 0.0}
{"conformer": "2", "shape": "differs in other angles", "relative_energy_kj_per_mol": 21.3}
{"conformer": "3", "shape": "differs in other angles", "relative_energy_kj_per_mol": 24.7}

## C1CC[C@@H]2CCNC[C@@H]2NC1

{"conformer": "1", "shape": "C3 on C4 equatorial; N10 on C9 axial", "relative_energy_kj_per_mol": 0.0}
{"conformer": "2", "shape": "C3 on C4 axial; N10 on C9 equatorial", "relative_energy_kj_per_mol": 0.4}
{"conformer": "3", "shape": "C3 on C4 axial; N10 on C9 equatorial", "relative_energy_kj_per_mol": 12.8}
{"conformer": "4", "shape": "differs in other angles", "relative_energy_kj_per_mol": 14.7}
{"conformer": "5", "shape": "differs in other angles", "relative_energy_kj_per_mol": 32.2}

## C1CC[C@@H]2CCNC[C@H]2SC1

{"conformer": "1", "shape": "C3 on C4 equatorial; S10 on C9 equatorial", "relative_energy_kj_per_mol": 0.0}
{"conformer": "2", "shape": "C3 on C4 equatorial; S10 on C9 equatorial", "relative_energy_kj_per_mol": 6.7}
{"conformer": "3", "shape": "differs in other angles", "relative_energy_kj_per_mol": 23.1}
{"conformer": "4", "shape": "differs in other angles", "relative_energy_kj_per_mol": 32.4}

## C1CC[C@@H]2CCNCC[C@H]2C1

{"conformer": "1", "shape": "C5 on C4 equatorial; C9 on C10 equatorial", "relative_energy_kj_per_mol": 0.0}
{"conformer": "2", "shape": "differs in other angles", "relative_energy_kj_per_mol": 21.8}
{"conformer": "3", "shape": "differs in other angles", "relative_energy_kj_per_mol": 22.1}
{"conformer": "4", "shape": "differs in other angles", "relative_energy_kj_per_mol": 25.7}
{"conformer": "5", "shape": "differs in other angles", "relative_energy_kj_per_mol": 26.7}

## C1CC[C@H]2CCNCC[C@H]2C1

{"conformer": "1", "shape": "C5 on C4 axial; C9 on C10 equatorial", "relative_energy_kj_per_mol": 0.0}
{"conformer": "2", "shape": "C5 on C4 equatorial; C9 on C10 axial", "relative_energy_kj_per_mol": 8.9}
{"conformer": "3", "shape": "differs in other angles", "relative_energy_kj_per_mol": 9.5}
{"conformer": "4", "shape": "differs in other angles", "relative_energy_kj_per_mol": 11.3}
{"conformer": "5", "shape": "differs in other angles", "relative_energy_kj_per_mol": 22.9}